Calculated electron affinities of radicals (isolated molecules, 298.15 K, machine-learned potential, ±0.02 eV):

radical	anion	electron affinity (eV)
CC(C)([S])CC(N)=O	CC(C)([S-])CC(N)=O	2.767
CC(C)(S)[CH]C(N)=O	CC(C)(S)[CH-]C(N)=O	1.878
CC(C)(S)CC([NH])=O	CC(C)(S)CC([NH-])=O	3.048